**Calculated heats of reaction (gas phase, 298.15 K, ±2 to 5 kJ/mol)**

| reaction | type | reaction enthalpy (kJ/mol) | Gibbs energy of reaction (kJ/mol) |
| --- | --- | --- | --- |
| C=C(C=CCCO)C1CO1 + Br ⇌ CC(Br)(C=CCCO)C1CO1 | addition of hydrogen bromide to the C=C bond | -60 | -14 |
| C=C(C=CCCO)C1CO1 + C=CC=C ⇌ C=C(C1CO1)C1CC=CCC1CCO | Diels-Alder reaction with 1,3-butadiene | -150 | -82 |
| C=C(C=CCCO)OC + C ⇌ C=COC + CC=CCCO | exchange of groups with methane | 40 | 30 |
| C=C(C=CCCO)OC ⇌ C=CC=CC(=C)OC + O | loss of water | 21 | -25 |
| C=C(C=CCCO)c1ccc(C(F)(F)F)cc1 + BrBr ⇌ OCCC=CC(Br)(CBr)c1ccc(C(F)(F)F)cc1 | addition of bromine to the C=C bond | -91 | -40 |
| C=C(C=CCCO)c1ccc(C(F)(F)F)cc1 + O ⇌ C=C(CC(O)CCO)c1ccc(C(F)(F)F)cc1 | addition of water to the C=C bond | -41 | 11 |
| C=C(C=CCCl)[N+](=O)[O-] + BrBr ⇌ O=[N+]([O-])C(Br)(C=CCCl)CBr | addition of bromine to the C=C bond | -84 | -35 |
| C=C(C=CCCl)[N+](=O)[O-] + C ⇌ C=CC(=C)[N+](=O)[O-] + CCCl | exchange of groups with methane | 15 | 7 |
| C=C(C=CCF)C(N)=O + O ⇌ C=C(C=CCF)C(=O)O + N | hydrolysis of the C(=O)-N bond | 4 | 5 |
| C=C(C=CCF)C(N)=O + BrBr ⇌ NC(=O)C(Br)(C=CCF)CBr | addition of bromine to the C=C bond | -95 | -47 |
| C=C(C=CCN)CC + BrBr ⇌ CCC(Br)(C=CCN)CBr | addition of bromine to the C=C bond | -109 | -60 |
| C=C(C=CCN)CC + Br ⇌ C=C(CC)C(Br)CCN | addition of hydrogen bromide to the C=C bond | -59 | -14 |
| C=C(C=CCO)c1ccccc1 + Cl ⇌ C=C(c1ccccc1)C(Cl)CCO | addition of hydrogen chloride to the C=C bond | -49 | -2 |
| C=C(C=CCO)c1ccccc1 + Br ⇌ OCC=CC(CBr)c1ccccc1 | addition of hydrogen bromide to the C=C bond | -48 | -4 |
| C=C(C=CCc1ccccc1)C(N)=O + C=C ⇌ NC(=O)C1=CC(Cc2ccccc2)CCC1 | Diels-Alder reaction with ethylene | -179 | -120 |
| C=C(C=CCc1ccccc1)C(N)=O + C=CC=C ⇌ C=C(C(N)=O)C1CC=CCC1Cc1ccccc1 | Diels-Alder reaction with 1,3-butadiene | -159 | -96 |
| C=C(C=CCc1ccccc1)Oc1ccccc1 + O[N+](=O)[O-] ⇌ C=C(C=CCc1ccccc1[N+](=O)[O-])Oc1ccccc1 + O | nitration of the aromatic ring with nitric acid | -117 | -109 |
| C=C(C=CCc1ccccc1)Oc1ccccc1 + BrBr ⇌ BrCC(Br)(C=CCc1ccccc1)Oc1ccccc1 | addition of bromine to the C=C bond | -97 | -45 |
| C=C(C=CCl)C(F)F + C=C ⇌ FC(F)C1=CC(Cl)CCC1 | Diels-Alder reaction with ethylene | -188 | -130 |
| C=C(C=CCl)C(F)F + Br ⇌ CC(Br)(C=CCl)C(F)F | addition of hydrogen bromide to the C=C bond | -61 | -14 |
| C=C(C=CCl)CCl + C=CC=C ⇌ ClC=CC1(CCl)CC=CCC1 | Diels-Alder reaction with 1,3-butadiene | -154 | -91 |
| C=C(C=CCl)CCl + Cl ⇌ C=C(CCl)C(Cl)CCl | addition of hydrogen chloride to the C=C bond | -47 | -2 |